Relaxed molecules, calculated positions (Å). Atoms in the order of the SMILES, hydrogens last

atom x y z
C1 -1.19 0.38 -3.97
C2 -1.25 -0.36 -2.87
C3 -0.07 -0.58 -1.98
O4 -0.44 -0.14 -0.66
C5 0.50 -0.29 0.28
N6 1.64 -0.78 0.03
C7 -0.03 0.22 1.58
O8 0.99 0.07 2.56
C9 0.67 0.50 3.79
F10 -0.37 -0.16 4.30
F11 0.36 1.80 3.82
F12 1.71 0.30 4.58
H13 -0.28 0.88 -4.26
H14 -2.05 0.50 -4.61
H15 -2.17 -0.85 -2.58
H16 0.20 -1.63 -1.92
H17 0.80 -0.02 -2.32
H18 2.20 -0.79 0.88
H19 -0.31 1.27 1.48
H20 -0.91 -0.35 1.87

Bonds of each atom but hydrogen, with their lengths:
C1: C2 1.33, H13 1.08, H14 1.08
C2: C1 1.33, C3 1.49, H15 1.08
C3: C2 1.49, O4 1.44, H16 1.09, H17 1.09
O4: C3 1.44, C5 1.34
C5: O4 1.34, N6 1.27, C7 1.49
N6: C5 1.27, H18 1.02
C7: C5 1.49, O8 1.42, H19 1.09, H20 1.09
O8: C7 1.42, C9 1.34
C9: O8 1.34, F10 1.33, F11 1.34, F12 1.32
F10: C9 1.33
F11: C9 1.34
F12: C9 1.32

Double bonds: C1=C2, C5=N6

SMILES: C=CCOC(=N)COC(F)(F)F

---

atom x y z
C1 -2.51 0.32 0.55
C2 -1.21 0.57 0.61
C3 -0.26 0.35 -0.54
O4 0.41 1.56 -0.87
C5 0.77 -0.68 -0.19
C6 2.07 -0.43 -0.14
S7 3.35 -1.56 0.27
H8 -3.16 0.48 1.40
H9 -2.96 -0.06 -0.36
H10 -0.75 0.95 1.52
H11 -0.84 -0.01 -1.40
H12 -0.26 2.23 -1.01
H13 0.38 -1.67 0.04
H14 2.44 0.56 -0.37
H15 2.56 -2.62 0.49

Bonds of each atom but hydrogen, with their lengths:
C1: C2 1.33, H8 1.08, H9 1.08
C2: C1 1.33, C3 1.51, H10 1.09
C3: C2 1.51, O4 1.42, C5 1.50, H11 1.10
O4: C3 1.42, H12 0.96
C5: C3 1.50, C6 1.32, H13 1.09
C6: C5 1.32, S7 1.76, H14 1.08
S7: C6 1.76, H15 1.34

Double bonds: C1=C2, C5=C6

C3 [C@@H]: H11, O4, C5 clockwise seen from C2
C5=C6 E: C3 and S7 on opposite sides

SMILES: C=C[C@@H](O)/C=C/S

---

atom x y z
C1 0.84 -2.90 0.10
C2 0.49 -1.78 -0.55
C3 0.11 -1.79 -2.00
C4 0.47 -0.50 0.17
C5 0.14 0.67 -0.37
C6 0.12 1.96 0.37
C7 -0.18 2.01 1.84
C8 -1.18 2.54 0.87
Br9 -2.82 1.61 0.60
H10 0.86 -3.86 -0.40
H11 1.11 -2.87 1.15
H12 0.77 -1.16 -2.58
H13 -0.91 -1.42 -2.14
H14 0.16 -2.80 -2.40
H15 0.75 -0.54 1.22
H16 -0.13 0.73 -1.42
H17 0.80 2.71 -0.01
H18 0.35 2.72 2.46
H19 -0.43 1.07 2.32
H20 -1.33 3.61 0.79

Bonds of each atom but hydrogen, with their lengths:
C1: C2 1.34, H10 1.08, H11 1.08
C2: C1 1.34, C3 1.50, C4 1.47
C3: C2 1.50, H12 1.08, H13 1.09, H14 1.09
C4: C2 1.47, C5 1.33, H15 1.09
C5: C4 1.33, C6 1.49, H16 1.09
C6: C5 1.49, C7 1.50, C8 1.51, H17 1.08
C7: C6 1.50, C8 1.49, H18 1.08, H19 1.08
C8: C6 1.51, C7 1.49, Br9 1.90, H20 1.08
Br9: C8 1.90

Double bonds: C1=C2, C4=C5

C4=C5 E: C2 and C6 on opposite sides

SMILES: C=C(C)/C=C/[C@@H]1C[C@@H]1Br

---

atom x y z
C1 -1.13 -4.30 -0.95
O2 -1.57 -2.95 -0.74
C3 -0.60 -2.03 -0.86
O4 0.55 -2.28 -1.10
C5 -1.16 -0.64 -0.62
N6 -0.18 0.38 -0.86
C7 -0.10 0.92 -2.10
O8 -0.85 0.66 -3.02
C9 0.82 0.64 0.15
P10 0.11 1.47 1.65
C11 -0.09 3.15 0.96
C12 1.68 1.68 2.58
H13 -0.37 -4.56 -0.22
H14 -0.72 -4.41 -1.95
H15 -2.02 -4.91 -0.82
H16 -1.52 -0.59 0.41
H17 -2.01 -0.49 -1.29
H18 0.73 1.64 -2.19
H19 1.30 -0.30 0.45
H20 1.59 1.27 -0.29
H21 0.84 3.53 0.53
H22 -0.86 3.13 0.18
H23 -0.42 3.83 1.74
H24 1.50 2.32 3.44
H25 2.46 2.13 1.96
H26 2.02 0.72 2.95

Bonds of each atom but hydrogen, with their lengths:
C1: O2 1.44, H13 1.09, H14 1.09, H15 1.09
O2: C1 1.44, C3 1.34
C3: O2 1.34, O4 1.20, C5 1.52
O4: C3 1.20
C5: C3 1.52, N6 1.43, H16 1.09, H17 1.09
N6: C5 1.43, C7 1.35, C9 1.44
C7: N6 1.35, O8 1.22, H18 1.10
O8: C7 1.22
C9: N6 1.44, P10 1.86, H19 1.10, H20 1.09
P10: C9 1.86, C11 1.83, C12 1.84
C11: P10 1.83, H21 1.09, H22 1.10, H23 1.09
C12: P10 1.84, H24 1.09, H25 1.09, H26 1.08

Double bonds: C3=O4, C7=O8

SMILES: COC(=O)CN(C=O)CP(C)C

---

atom x y z
C1 1.35 -1.36 -3.27
O2 1.28 -0.01 -3.68
C3 0.47 0.77 -2.82
C4 1.09 0.97 -1.48
C5 0.47 0.68 -0.32
C6 1.13 0.93 0.95
N7 0.74 0.73 2.16
C8 -0.47 0.22 2.53
C9 -0.93 0.03 3.80
C10 -2.24 -0.52 3.69
C11 -2.49 -0.62 2.36
O12 -1.44 -0.18 1.63
H13 1.95 -1.88 -4.01
H14 1.82 -1.46 -2.29
H15 0.36 -1.81 -3.24
H16 0.35 1.73 -3.33
H17 -0.52 0.31 -2.71
H18 2.09 1.38 -1.47
H19 -0.53 0.26 -0.33
H20 2.14 1.35 0.86
H21 -0.37 0.25 4.69
H22 -2.91 -0.81 4.48
H23 -3.34 -0.97 1.80

Bonds of each atom but hydrogen, with their lengths:
C1: O2 1.41, H13 1.09, H14 1.09, H15 1.09
O2: C1 1.41, C3 1.42
C3: O2 1.42, C4 1.49, H16 1.09, H17 1.10
C4: C3 1.49, C5 1.35, H18 1.08
C5: C4 1.35, C6 1.45, H19 1.08
C6: C5 1.45, N7 1.29, H20 1.10
N7: C6 1.29, C8 1.36
C8: N7 1.36, C9 1.36, O12 1.38
C9: C8 1.36, C10 1.43, H21 1.07
C10: C9 1.43, C11 1.36, H22 1.08
C11: C10 1.36, O12 1.35, H23 1.08
O12: C8 1.38, C11 1.35

Double bonds: C4=C5, C6=N7
Aromatic bonds: C8:C9, C8:O12, C9:C10, C10:C11, C11:O12

C4=C5 E: C3 and C6 on opposite sides
C6=N7 Z: C5 and C8 on the same side

SMILES: COC/C=C/C=N\c1ccco1

---

atom x y z
N1 0.52 -3.34 -0.78
C2 1.00 -2.30 -0.97
C3 1.57 -0.98 -1.19
C4 0.81 0.17 -0.53
O5 1.29 1.31 -0.73
C6 -0.34 -0.08 0.23
C7 -0.98 1.01 0.81
N8 -2.08 0.90 1.57
O9 -0.54 2.23 0.65
H10 2.59 -0.95 -0.82
H11 1.62 -0.77 -2.26
H12 -0.72 -1.08 0.37
H13 -2.52 1.74 1.91
H14 -2.52 0.01 1.70
H15 0.29 2.13 0.06

Bonds of each atom but hydrogen, with their lengths:
N1: C2 1.16
C2: N1 1.16, C3 1.45
C3: C2 1.45, C4 1.53, H10 1.09, H11 1.09
C4: C3 1.53, O5 1.25, C6 1.40
O5: C4 1.25
C6: C4 1.40, C7 1.39, H12 1.08
C7: C6 1.39, N8 1.34, O9 1.31
N8: C7 1.34, H13 1.01, H14 1.00
O9: C7 1.31, H15 1.02

Double bonds: C4=O5, C6=C7
Triple bond: N1#C2

C6=C7 Z: C4 and O9 on the same side

SMILES: N#CCC(=O)/C=C(/N)O